# Heats of reaction, computed (isolated molecules, 298.15 K, machine-learned potential, ±0.6 kcal/mol)

reaction	type	ΔH (kcal/mol)	ΔG (kcal/mol)
CC(=O)CC(C)=[N+]=[N-] + C#N (hydrogen cyanide) → CC(CC(C)(O)C#N)=[N+]=[N-]	addition of hydrogen cyanide to the carbonyl group	-12.0	0.1
CC(=O)CC(C)=[N+]=[N-] + [H][H] (hydrogen) → CC(CC(C)O)=[N+]=[N-]	hydrogenation of the C=O bond	-15.1	-5.8